Geometry of FC(F)c1ncc2c(n1)C[C@H]1[C@H](CCC[C@H]1F)C2, C13H15F3N2, computed (gas phase, Å, at the energy minimum)

Rotational constants (GHz): 0.812, 0.227, 0.203

33
C13H15F3N2
C 1.407 0.394 1.342
H -0.874 -0.028 2.838
C -0.312 -2.828 0.172
N 0.212 1.553 -2.035
C 0.460 0.771 -0.980
C 0.503 -1.551 0.047
F 0.905 3.183 -4.242
H -2.744 -1.604 2.283
C -1.726 -2.594 0.661
H -2.222 -3.557 0.778
H -1.110 -0.610 -1.074
F -0.358 -3.467 -1.067
H 2.451 0.076 1.272
C 0.596 2.818 -1.942
H 0.260 -1.045 -2.045
C -0.019 -0.648 -1.071
H 0.203 -3.511 0.853
N 1.190 3.411 -0.909
H 0.952 -1.527 2.141
C -1.721 -1.821 1.979
C 1.428 2.617 0.137
H 1.904 3.079 0.994
C 0.514 -0.840 1.409
H 1.531 -1.835 -0.197
C 1.092 1.270 0.162
H -2.281 -2.040 -0.098
H 1.319 0.975 2.263
H 0.705 4.708 -2.973
C 0.326 3.702 -3.134
F -1.007 3.768 -3.371
H -1.391 0.158 1.174
C -0.908 -0.533 1.871
H -1.285 -2.446 2.763